Geometry (calculated, isolated molecules, Å, at the energy minimum)

**COc1cccc2c1NC[C@H](NC(=O)Nc1cccnc1)CC2, C17H20N4O2**

Rotational constants (GHz): 0.336, 0.216, 0.153

43
C17H20N4O2
C -1.98 1.15 -3.40
O -1.68 1.09 -2.02
C -2.17 0.01 -1.32
C -2.99 -0.96 -1.86
C -3.41 -2.01 -1.05
C -3.00 -2.08 0.27
C -2.17 -1.10 0.83
C -1.77 -0.03 0.03
N -0.93 1.01 0.46
C -1.00 1.44 1.85
C -0.11 0.61 2.78
N 1.29 1.05 2.82
C 2.31 0.80 1.92
O 3.48 0.84 2.28
N 1.90 0.56 0.64
C 2.72 0.31 -0.47
C 4.10 0.21 -0.45
C 4.75 -0.05 -1.65
C 4.01 -0.20 -2.82
N 2.68 -0.10 -2.85
C 2.06 0.14 -1.70
C -0.26 -0.89 2.51
C -1.71 -1.30 2.26
H -1.48 2.03 -3.77
H -1.61 0.27 -3.92
H -3.06 1.24 -3.56
H -3.29 -0.92 -2.90
H -4.05 -2.78 -1.46
H -3.31 -2.91 0.89
H -0.99 1.79 -0.19
H -0.67 2.48 1.90
H -2.03 1.40 2.21
H -0.48 0.81 3.78
H 1.68 1.14 3.74
H 0.91 0.65 0.44
H 4.64 0.34 0.48
H 5.83 -0.14 -1.68
H 4.50 -0.40 -3.76
H 0.98 0.22 -1.74
H 0.35 -1.18 1.66
H 0.14 -1.43 3.38
H -2.37 -0.77 2.96
H -1.82 -2.36 2.48

**COc1cccc2c1ccc1ccncc12, C14H11NO**

Rotational constants (GHz): 1.340, 0.356, 0.282

27
C14H11NO
C -0.43 1.91 -3.84
O -0.46 1.77 -2.43
C -0.06 0.58 -1.92
C 0.38 -0.48 -2.68
C 0.77 -1.67 -2.04
C 0.71 -1.80 -0.67
C 0.26 -0.72 0.12
C -0.13 0.48 -0.50
C -0.59 1.59 0.28
C -0.66 1.50 1.63
C -0.28 0.30 2.31
C -0.34 0.19 3.71
C 0.04 -0.99 4.30
N 0.48 -2.07 3.61
C 0.54 -1.96 2.30
C 0.18 -0.80 1.57
H -0.79 2.91 -4.05
H -1.08 1.18 -4.32
H 0.59 1.80 -4.22
H 0.44 -0.41 -3.75
H 1.12 -2.49 -2.64
H 1.02 -2.73 -0.22
H -0.88 2.49 -0.23
H -1.01 2.35 2.22
H -0.69 1.02 4.31
H 0.00 -1.11 5.38
H 0.89 -2.84 1.78